Conformers of CC[C@@H](N(C)C)S(=O)(=O)[C@@](O)(O/N=C\c1nnsn1)C(F)(F)F (computed, isolated molecules, atoms numbered as in the SMILES, hydrogens last, ±0.004 eV)

conformer: shape | energy above the lowest (eV)
1: C1-C2-C3-N4 154°; C2-C3-N4-C5 -81°; C2-C3-S7-O8 67°; C3-S7-C10-O11 -1°; S7-C10-O11-H36 42°; hydrogen bond O11-H···N4 1.73 Å | 0.000
2: C1-C2-C3-N4 163°; C2-C3-N4-C5 -97°; C2-C3-S7-O8 67°; C3-S7-C10-O11 -160°; S7-C10-O11-H36 38°; hydrogen bond O11-H···O8 2.05 Å | 0.025
3: C1-C2-C3-N4 61°; C2-C3-N4-C5 66°; C2-C3-S7-O8 -43°; C3-S7-C10-O11 -83°; S7-C10-O11-H36 -174° | 0.057
4: C1-C2-C3-N4 164°; C2-C3-N4-C5 -79°; C2-C3-S7-O8 -51°; C3-S7-C10-O11 -22°; S7-C10-O11-H36 56°; hydrogen bond O11-H···N4 1.73 Å | 0.060
5: C1-C2-C3-N4 138°; C2-C3-N4-C5 60°; C2-C3-S7-O8 -76°; C3-S7-C10-O11 -136°; S7-C10-O11-H36 24°; hydrogen bond O11-H···O9 1.91 Å | 0.067